## Conformers (calculated, gas phase, atoms numbered as in the SMILES, hydrogens last, ±0.1 kcal/mol)

### CC(=O)O/C=C\[C@@H]1C[C@@H]1c1ccco1

conformer: shape, energy above the lowest (kcal/mol)
- 1: C1-C2-O4-C5 179°; C2-O4-C5-C6 180°; C5-C6-C7-C8 -143°; C8-C9-C10-C11 17°, 0.00
- 2: C1-C2-O4-C5 176°; C2-O4-C5-C6 -146°; C5-C6-C7-C8 145°; C8-C9-C10-C11 22°, 1.04

### CC(=O)O/C=C/[C@@H]1C[C@H]1c1cccs1

- 1: C1-C2-O4-C5 -180°; C2-O4-C5-C6 -180°; C5-C6-C7-C8 -145°; C8-C9-C10-C11 115°, 0.00
- 2: C1-C2-O4-C5 180°; C2-O4-C5-C6 -179°; C5-C6-C7-C8 -22°; C8-C9-C10-C11 -23°, 0.24
- 3: C1-C2-O4-C5 180°; C2-O4-C5-C6 -177°; C5-C6-C7-C8 -23°; C8-C9-C10-C11 110°, 0.56
- 4: C1-C2-O4-C5 180°; C2-O4-C5-C6 177°; C5-C6-C7-C8 96°; C8-C9-C10-C11 -34°, 0.60
- 5: C1-C2-O4-C5 179°; C2-O4-C5-C6 179°; C5-C6-C7-C8 98°; C8-C9-C10-C11 109°, 0.71

### CC(=O)O/C=C\[C@@H]1C[C@@H]1c1cccs1

- 1: C1-C2-O4-C5 180°; C2-O4-C5-C6 -177°; C5-C6-C7-C8 -143°; C8-C9-C10-C11 27°, 0.00
- 2: C1-C2-O4-C5 -179°; C2-O4-C5-C6 -179°; C5-C6-C7-C8 -147°; C8-C9-C10-C11 -136°, 0.49
- 3: C1-C2-O4-C5 177°; C2-O4-C5-C6 -168°; C5-C6-C7-C8 157°; C8-C9-C10-C11 27°, 1.03
- 4: C1-C2-O4-C5 179°; C2-O4-C5-C6 -169°; C5-C6-C7-C8 131°; C8-C9-C10-C11 -25°, 1.23